Computed conformers of C[S@@](=O)[C@@H]1O[C@@H]1S(C)(=O)=O (isolated molecules, atoms numbered as in the SMILES, hydrogens last, ±0.1 kcal/mol):

conformer: shape | ΔE (kcal/mol)
1: C1-S2-C4-O5 146°; O5-C6-S7-C8 65° | 0.00
2: C1-S2-C4-O5 161°; O5-C6-S7-C8 3° | 0.13
3: C1-S2-C4-O5 -8°; O5-C6-S7-C8 -148° | 3.12